Bond dissociation enthalpies (computed, isolated molecules, 298.15 K, from a machine-learned potential, ±2 kJ/mol)

CN(C)CC(=O)C=CCC1CC1:

bond,radicals formed,bond dissociation enthalpy (kJ/mol)
C-H,CN(C)CC(=O)[C]=CCC1CC1 + [H],459
C-H,CN(C)CC(=O)C=CCC1[CH]C1 + [H],457
C-H,CN(C)CC(=O)C=[C]CC1CC1 + [H],451
C-H,CN(C)CC(=O)C=CC[C]1CC1 + [H],446
C-C,[CH]=CC(=O)CN(C)C + [CH2]C1CC1,414
C-C,CN(C)C[C]=O + [CH]=CCC1CC1,400
C-H,[CH2]N(C)CC(=O)C=CCC1CC1 + [H],390
C-C,[CH2]C=CC(=O)CN(C)C + [CH]1CC1,339
C-H,CN(C)CC(=O)C=C[CH]C1CC1 + [H],333
C-N,[CH3] + C[N]CC(=O)C=CCC1CC1,333
C-H,CN(C)[CH]C(=O)C=CCC1CC1 + [H],321
C-C,[CH2]N(C)C + O=[C]C=CCC1CC1,310
C-N,C[N]C + [CH2]C(=O)C=CCC1CC1,305

CN(C)CC(=O)C=CCC=O:

bond,radicals formed,bond dissociation enthalpy (kJ/mol)
C-H,CN(C)CC(=O)[C]=CCC=O + [H],459
C-H,CN(C)CC(=O)C=[C]CC=O + [H],450
C-C,CN(C)C[C]=O + [CH]=CCC=O,397
C-C,[CH]=CC(=O)CN(C)C + [CH2]C=O,392
C-H,[CH2]N(C)CC(=O)C=CCC=O + [H],392
C-H,CN(C)CC(=O)C=CC[C]=O + [H],376
C-H,CN(C)[CH]C(=O)C=CCC=O + [H],345
C-H,CN(C)CC(=O)C=C[CH]C=O + [H],334
C-N,[CH3] + C[N]CC(=O)C=CCC=O,333
C-C,[CH2]N(C)C + O=[C]C=CCC=O,313
C-N,C[N]C + [CH2]C(=O)C=CCC=O,307
C-C,[CH2]C=CC(=O)CN(C)C + [CH]=O,271